Reaction thermochemistry (computed, isolated molecules, 298.15 K, from a machine-learned potential, ±3 kJ/mol):

| reaction | ΔH (kJ/mol) | ΔG (kJ/mol) |
| --- | --- | --- |
| CCCC(C)(C)NC(C)=O + ClCl = CCCC(C)(CCl)NC(C)=O + Cl | -122.3 | -119.3 |
| CCCC(C)(C)NC(C)=O + C = CC(=O)NC(C)(C)C + CCC | 9.4 | 3.2 |
| CCCC(C)(C)NC(C)=O + O = CC(=O)O + CCCC(C)(C)N | 19.4 | 14.1 |
| CCCC(C)(C)NC(C)=O + ClCl = CC(=O)NC(C)(C)CC(C)Cl + Cl | -129.6 | -123.1 |
| CCCC(C)(C)NC(C)=O + C = CC + CCCC(C)(C)NC=O | 35.7 | 35.0 |